Relaxed molecules, calculated positions (Å). Atoms in no particular order

{"atoms": ["C", "H", "H", "H", "C", "N", "C", "C", "N", "C", "H", "N", "H", "H", "H"],
 "positions": [[0.553, 0.137, -0.105], [1.373, 2.873, 1.369], [2.882, 2.17, 0.787], [0.045, -2.271, 0.727], [-1.625, -0.402, -1.224], [-2.476, -0.915, -0.126], [1.181, 0.957, 0.519], [1.938, 1.948, 1.278], [-1.859, -1.782, 0.513], [-0.217, -0.866, -0.842], [-1.731, 0.674, -1.303], [-0.592, -2.023, -0.016], [0.341, -1.205, -1.711], [-1.964, -0.874, -2.146], [2.15, 1.58, 2.28]]}

SMILES: CC#C[C@@H]1CN=NN1


{"atoms": ["C", "C", "C", "H", "C", "H", "O", "H", "H", "H", "H", "H", "C", "H", "O", "N", "C", "C", "C", "H", "S"],
 "positions": [[0.966, 2.508, 3.175], [0.133, 0.998, -0.056], [-0.145, -0.479, -0.166], [-1.976, -2.832, -3.311], [-0.626, -2.193, -1.805], [-0.806, -1.639, -3.901], [-0.558, -3.063, -0.951], [1.219, 3.256, 3.905], [0.715, -1.031, 0.221], [-0.972, -0.724, 0.506], [0.776, 3.606, 1.221], [-0.307, -3.314, -3.577], [0.74, 2.694, 1.787], [0.87, 0.572, 4.294], [0.488, 0.523, 2.271], [-0.44, -0.884, -1.508], [-0.943, -2.497, -3.247], [0.451, 1.458, 1.271], [0.8, 1.177, 3.409], [-0.467, -0.168, -2.216], [0.082, 2.03, -1.322]]}

SMILES: CC(=O)NCC(=S)c1ccco1


{"atoms": ["H", "H", "N", "H", "C", "C", "H", "H", "H", "F", "C", "C", "C", "C", "F", "C", "F", "C", "H", "O", "C", "H"],
 "positions": [[-2.833, -2.325, -3.32], [-2.132, -0.821, 1.023], [0.193, -1.904, -4.045], [1.149, 0.456, -0.539], [2.32, 2.899, 2.886], [1.708, 1.605, 1.066], [-0.243, -0.883, -1.451], [-0.592, 0.657, 2.042], [2.628, 1.965, 0.633], [1.896, 3.226, 4.089], [-1.246, -0.545, 0.463], [-1.115, -1.128, -0.857], [-0.369, 0.297, 1.047], [-1.96, -2.599, -2.728], [3.526, 2.34, 2.993], [-0.762, -2.221, -3.476], [2.47, 4.012, 2.167], [0.864, 0.772, 0.453], [-2.909, -2.216, -0.788], [1.418, 2.06, 2.343], [-2.031, -1.96, -1.369], [-1.976, -3.686, -2.635]]}

SMILES: N#CC/C=C/C=C\C=C/OC(F)(F)F


{"atoms": ["H", "H", "H", "C", "H", "C", "H", "C", "H", "H", "O", "H", "H", "C", "N", "C", "H", "C", "H"],
 "positions": [[-2.072, -0.981, 0.449], [0.705, -1.953, -1.726], [0.796, 0.424, -2.156], [0.611, 0.076, -1.145], [-2.103, 0.258, -0.578], [0.136, -1.333, -1.029], [0.884, 2.701, 2.031], [0.81, 0.964, -0.16], [2.379, 1.783, 1.967], [-1.517, -1.097, -2.409], [0.023, -0.232, 1.747], [1.172, 1.951, -0.422], [-1.626, -2.507, -1.38], [0.65, 0.709, 1.294], [-2.273, -0.738, -0.514], [1.317, 1.713, 2.2], [1.177, 1.424, 3.237], [-1.357, -1.45, -1.389], [0.287, -1.712, -0.022]]}

SMILES: CC(=O)/C=C\CCN


{"atoms": ["H", "C", "H", "H", "H", "H", "C", "F", "C", "C", "H", "C", "N", "H", "H", "H", "C", "H", "H", "C", "C", "C", "H", "C", "H", "C", "C", "H"],
 "positions": [[0.288, 3.423, -0.256], [1.746, -1.517, -1.723], [-0.022, -0.712, -2.613], [-0.288, 1.909, -0.923], [-3.719, -0.946, 0.224], [-2.806, 1.348, -0.087], [-0.305, -1.024, -0.51], [3.586, -2.39, -0.55], [0.312, -1.47, 0.662], [1.623, -1.931, 0.655], [2.104, -2.276, 1.558], [2.318, -1.945, -0.541], [1.721, 1.931, -0.397], [-2.088, -0.417, -1.549], [-0.226, -1.454, 1.599], [0.387, 2.309, 2.059], [-0.184, 1.949, 1.208], [2.321, -1.538, -2.637], [-2.373, -1.326, 1.387], [0.434, -1.059, -1.694], [-2.702, -0.756, 0.529], [-1.686, -0.488, -0.547], [-1.518, 0.958, 2.468], [-2.149, 0.629, 0.387], [1.802, 0.926, -0.294], [0.339, 2.338, -0.143], [-1.257, 1.186, 1.439], [2.339, 2.343, 0.293]]}

SMILES: NC/C=C\[C@@H]1C[C@@H]1c1ccc(F)cc1


{"atoms": ["H", "H", "H", "C", "C", "C", "C", "C", "H", "H", "H", "H", "O", "H", "N", "H"],
 "positions": [[1.496, 2.95, -1.027], [-1.482, -0.722, 1.445], [-2.352, -1.188, -1.308], [-1.368, -0.619, 0.362], [0.058, -1.018, 0.031], [1.149, -0.122, 0.589], [1.483, 0.931, -0.428], [1.253, 2.232, -0.257], [0.825, 2.61, 0.662], [2.019, -0.744, 0.794], [-2.235, -2.35, -0.204], [1.911, 0.573, -1.356], [0.314, -1.977, -0.661], [-1.474, 0.449, 0.157], [-2.41, -1.359, -0.312], [0.814, 0.352, 1.514]]}

SMILES: C=CCC(=O)CN


{"atoms": ["H", "H", "H", "O", "H", "H", "C", "C", "O", "C", "O", "H", "C", "H", "H", "H", "B", "C"],
 "positions": [[-1.475, -2.485, -2.198], [1.761, 0.796, 1.588], [0.573, 0.097, 2.711], [-1.376, -0.09, -2.222], [-1.207, 0.359, 1.003], [1.967, -1.518, 0.68], [-0.215, 0.673, 0.663], [-0.313, 2.104, 0.258], [-0.825, -2.267, -1.526], [0.975, -1.094, 0.812], [-0.527, 2.447, -0.887], [-0.189, 2.867, 1.046], [0.857, 0.191, 1.666], [0.298, -1.87, 1.167], [1.158, 0.203, -0.913], [-1.175, 0.837, -2.042], [-0.648, -0.921, -1.425], [0.36, -0.324, -0.38]]}

SMILES: O=C[C@@H]1CC[C@H]1B(O)O


{"atoms": ["H", "C", "H", "H", "H", "C", "H", "H", "C", "O", "Cl", "H", "C", "H", "H", "C", "H", "C", "H", "C", "H", "C", "C", "H"],
 "positions": [[-1.456, -0.293, -0.033], [0.277, 0.672, -0.879], [0.761, 1.651, -0.844], [-0.753, 0.721, 3.438], [0.033, 0.485, -1.925], [0.691, -2.705, 0.391], [3.34, -1.035, -0.791], [-1.604, 2.673, -0.733], [2.589, -0.291, -1.114], [2.846, 0.513, -1.975], [-2.585, 1.174, -2.247], [-1.449, -0.599, 2.345], [-0.712, 1.115, 1.368], [0.315, -3.7, 0.204], [-2.909, 1.724, 0.004], [-0.986, 0.375, 2.442], [1.483, -0.251, 0.667], [1.258, -0.391, -0.397], [0.37, -2.035, -1.567], [-2.024, 1.675, -0.624], [-0.24, 2.085, 1.496], [-1.004, 0.703, -0.046], [0.727, -1.786, -0.572], [1.031, -2.48, 1.394]]}

SMILES: C=C[C@@H](C=O)C[C@@H](C=C)CCl